# Calculated conformers (gas phase, atoms numbered as in the SMILES, hydrogens last, machine-learned potential, ±0.004 eV)

## O=C(N[C@H](/C=N/O)N[C@H]1CN[C@H]2CCCC[C@@H]21)c1nnon1

conformer	shape	relative energy (eV)
1	O1-C2-N3-C4 -9°; C2-N3-C4-C5 -110°; N3-C4-C5-N6 -11°; C5-N6-O7-H26 -179°; N3-C4-N8-C9 -64°; N11 on C12 equatorial; C9 on C17 equatorial	0.000
2	O1-C2-N3-C4 12°; C2-N3-C4-C5 -112°; N3-C4-C5-N6 -136°; C5-N6-O7-H26 -180°; N3-C4-N8-C9 -92°; N11 on C12 equatorial; C9 on C17 equatorial; hydrogen bond N8-H···N6 2.18 Å	0.016
3	O1-C2-N3-C4 7°; C2-N3-C4-C5 -133°; N3-C4-C5-N6 126°; C5-N6-O7-H26 178°; N3-C4-N8-C9 -70°; N11 on C12 equatorial; C9 on C17 equatorial	0.067
4	O1-C2-N3-C4 0°; C2-N3-C4-C5 -170°; N3-C4-C5-N6 -4°; C5-N6-O7-H26 -179°; N3-C4-N8-C9 69°; N11 on C12 equatorial; C9 on C17 equatorial	0.103
5	O1-C2-N3-C4 8°; C2-N3-C4-C5 -58°; N3-C4-C5-N6 143°; C5-N6-O7-H26 176°; N3-C4-N8-C9 -164°; N11 on C12 equatorial; C9 on C17 equatorial	0.116

## O=C(N[C@H](/C=N/O)N[C@H]1CN[C@@H]2CCCC[C@@H]21)c1nnon1

conformer	shape	relative energy (eV)
1	O1-C2-N3-C4 10°; C2-N3-C4-C5 -115°; N3-C4-C5-N6 -137°; C5-N6-O7-H26 -180°; N3-C4-N8-C9 -85°; N11 on C12 axial; C9 on C17 equatorial	0.000
2	O1-C2-N3-C4 9°; C2-N3-C4-C5 -137°; N3-C4-C5-N6 -107°; C5-N6-O7-H26 178°; N3-C4-N8-C9 -52°; N11 on C12 axial; C9 on C17 equatorial	0.004
3	O1-C2-N3-C4 4°; C2-N3-C4-C5 -76°; N3-C4-C5-N6 -131°; C5-N6-O7-H26 -180°; N3-C4-N8-C9 -108°; N11 on C12 axial; C9 on C17 equatorial; hydrogen bond N8-H···N6 2.15 Å	0.015
4	O1-C2-N3-C4 7°; C2-N3-C4-C5 -89°; N3-C4-C5-N6 -134°; C5-N6-O7-H26 -179°; N3-C4-N8-C9 -94°; N11 on C12 equatorial; C9 on C17 axial; hydrogen bond N8-H···N6 2.17 Å	0.081
5	O1-C2-N3-C4 5°; C2-N3-C4-C5 -155°; N3-C4-C5-N6 -9°; C5-N6-O7-H26 -178°; N3-C4-N8-C9 61°; N11 on C12 axial; C9 on C17 equatorial	0.116

## O=C(N[C@H](/C=N/O)N[C@@H]1CN[C@@H]2CCCC[C@H]21)c1nnon1

conformer	shape	relative energy (eV)
1	O1-C2-N3-C4 -5°; C2-N3-C4-C5 -140°; N3-C4-C5-N6 -10°; C5-N6-O7-H26 -178°; N3-C4-N8-C9 -64°; N11 on C12 equatorial; C9 on C17 equatorial	0.000
2	O1-C2-N3-C4 -3°; C2-N3-C4-C5 -144°; N3-C4-C5-N6 -11°; C5-N6-O7-H26 -179°; N3-C4-N8-C9 -67°; N11 on C12 equatorial; C9 on C17 equatorial	0.056
3	O1-C2-N3-C4 3°; C2-N3-C4-C5 -86°; N3-C4-C5-N6 -135°; C5-N6-O7-H26 -180°; N3-C4-N8-C9 -91°; N11 on C12 equatorial; C9 on C17 equatorial	0.076
4	O1-C2-N3-C4 17°; C2-N3-C4-C5 -122°; N3-C4-C5-N6 -139°; C5-N6-O7-H26 -179°; N3-C4-N8-C9 -67°; N11 on C12 equatorial; C9 on C17 equatorial	0.093
5	O1-C2-N3-C4 7°; C2-N3-C4-C5 -136°; N3-C4-C5-N6 -103°; C5-N6-O7-H26 177°; N3-C4-N8-C9 -56°; N11 on C12 equatorial; C9 on C17 equatorial	0.110

## O=C(N[C@H](CCc1ncno1)c1nnn[nH]1)c1cocn1

conformer	shape	relative energy (eV)
1	O1-C2-N3-C4 -4°; C2-N3-C4-C5 -163°; N3-C4-C5-C6 171°; C4-C5-C6-C7 -175°; C5-C6-C7-N8 5°; hydrogen bond N16-H···O1 2.04 Å	0.000
2	O1-C2-N3-C4 0°; C2-N3-C4-C5 -164°; N3-C4-C5-C6 61°; C4-C5-C6-C7 67°; C5-C6-C7-N8 7°; hydrogen bond N16-H···O1 2.09 Å	0.001
3	O1-C2-N3-C4 -3°; C2-N3-C4-C5 -162°; N3-C4-C5-C6 172°; C4-C5-C6-C7 -170°; C5-C6-C7-N8 -76°; hydrogen bond N16-H···O1 2.05 Å	0.048
4	O1-C2-N3-C4 -6°; C2-N3-C4-C5 -161°; N3-C4-C5-C6 -61°; C4-C5-C6-C7 172°; C5-C6-C7-N8 -107°; hydrogen bond N16-H···O1 2.01 Å	0.056
5	O1-C2-N3-C4 -7°; C2-N3-C4-C5 -161°; N3-C4-C5-C6 -62°; C4-C5-C6-C7 171°; C5-C6-C7-N8 -79°; hydrogen bond N16-H···O1 2.00 Å	0.059

## O=C(N[C@H](CO)C1CC1)C1CCCC1

conformer	shape	relative energy (eV)
1	O1-C2-N3-C4 7°; C2-N3-C4-C5 -62°; N3-C4-C5-O6 85°; C4-C5-O6-H19 -49°; N3-C4-C7-C8 -146°; hydrogen bond O6-H···O1 1.81 Å	0.000
2	O1-C2-N3-C4 7°; C2-N3-C4-C5 -63°; N3-C4-C5-O6 86°; C4-C5-O6-H19 -48°; N3-C4-C7-C8 -146°; hydrogen bond O6-H···O1 1.82 Å	0.006
3	O1-C2-N3-C4 3°; C2-N3-C4-C5 -141°; N3-C4-C5-O6 -57°; C4-C5-O6-H19 179°; N3-C4-C7-C8 -149°	0.056
4	O1-C2-N3-C4 -3°; C2-N3-C4-C5 -85°; N3-C4-C5-O6 53°; C4-C5-O6-H19 24°; N3-C4-C7-C8 34°; hydrogen bond O6-H···O1 2.08 Å	0.102
5	O1-C2-N3-C4 -9°; C2-N3-C4-C5 -82°; N3-C4-C5-O6 -61°; C4-C5-O6-H19 173°; N3-C4-C7-C8 -150°	0.161

## O=C(N[C@H](CO)[C@@H]1CN[C@H](SCc2conn2)C1)c1ccccc1

conformer	shape	relative energy (eV)
1	O1-C2-N3-C4 8°; C2-N3-C4-C5 -82°; N3-C4-C5-O6 -60°; C4-C5-O6-H29 66°; N3-C4-C7-C8 60°	0.000
2	O1-C2-N3-C4 -7°; C2-N3-C4-C5 59°; N3-C4-C5-O6 -87°; C4-C5-O6-H29 54°; N3-C4-C7-C8 -55°; hydrogen bond O6-H···O1 1.84 Å	0.064
3	O1-C2-N3-C4 6°; C2-N3-C4-C5 -81°; N3-C4-C5-O6 -63°; C4-C5-O6-H29 68°; N3-C4-C7-C8 56°	0.107
4	O1-C2-N3-C4 -8°; C2-N3-C4-C5 -89°; N3-C4-C5-O6 -73°; C4-C5-O6-H29 -73°; N3-C4-C7-C8 168°; hydrogen bond O6-H···N9 1.99 Å	0.129
5	O1-C2-N3-C4 5°; C2-N3-C4-C5 -82°; N3-C4-C5-O6 -64°; C4-C5-O6-H29 72°; N3-C4-C7-C8 -62°	0.152